## Isomers of C5H4F2N2O2, calculated (isolated molecules, 298.15 K, ±0.9 kJ/mol)

isomer: ΔH relative to the lowest isomer listed (kJ/mol)
- N#CCC(=O)O/N=C/C(F)F: 0.0
- N#CCC(=O)O/N=C\C(F)F: 7.8